# Bond dissociation enthalpies of O=C(NCc1ccccc1)NC1CCC1, computed (isolated molecules, 298.15 K, ±0.03 eV)

bond: radicals formed | bond dissociation enthalpy (eV)
C-H: O=C(NCc1cc[c]cc1)NC1CCC1 + hydrogen atom, [H] | 4.886
C-H: O=C(NCc1c[c]ccc1)NC1CCC1 + hydrogen atom, [H] | 4.874
C-H: O=C(NCc1[c]cccc1)NC1CCC1 + hydrogen atom, [H] | 4.867
N-H: O=C([N]Cc1ccccc1)NC1CCC1 + hydrogen atom, [H] | 4.410
N-H: O=C([N]C1CCC1)NCc1ccccc1 + hydrogen atom, [H] | 4.367
C-H: O=C(NCc1ccccc1)NC1C[CH]C1 + hydrogen atom, [H] | 4.363
C-H: O=C(NCc1ccccc1)NC1[CH]CC1 + hydrogen atom, [H] | 4.363
C-C: [CH2]NC(=O)NC1CCC1 + phenyl radical, [c]1ccccc1 | 4.178
C-N: O=[C]NC1CCC1 + [NH]Cc1ccccc1 | 4.091
C-H: O=C(NCc1ccccc1)N[C]1CCC1 + hydrogen atom, [H] | 4.078
C-N: O=[C]NCc1ccccc1 + [NH]C1CCC1 | 4.071
C-N: [NH]C(=O)NCc1ccccc1 + [CH]1CCC1 | 4.043
C-H: O=C(N[CH]c1ccccc1)NC1CCC1 + hydrogen atom, [H] | 3.651
C-N: [NH]C(=O)NC1CCC1 + benzyl radical, [CH2]c1ccccc1 | 3.389